Calculated conformers (isolated molecules, atoms numbered as in the SMILES, hydrogens last, ±0.4 kJ/mol)

C=Cc1cc(C[C@]2(N)C[C@H](Cl)CC[C@H]3NC[C@@H]3C2)ccc1CN

conformer: shape, relative energy (kJ/mol)
- 1: C1-C2-C3-C4 -31°; C4-C5-C6-C7 -104°; C5-C6-C7-N8 -73°; C6-C7-N8-H30 -76°; C20-C21-C22-N23 -108°, 0.00
- 2: C1-C2-C3-C4 -31°; C4-C5-C6-C7 -90°; C5-C6-C7-N8 -62°; C6-C7-N8-H30 54°; C20-C21-C22-N23 102°, 4.44
- 3: C1-C2-C3-C4 -32°; C4-C5-C6-C7 -102°; C5-C6-C7-N8 -70°; C6-C7-N8-H30 -77°; C20-C21-C22-N23 8°, 4.77
- 4: C1-C2-C3-C4 165°; C4-C5-C6-C7 -92°; C5-C6-C7-N8 -61°; C6-C7-N8-H30 -57°; C20-C21-C22-N23 -97°, 5.64
- 5: C1-C2-C3-C4 19°; C4-C5-C6-C7 70°; C5-C6-C7-N8 -73°; C6-C7-N8-H30 -77°; C20-C21-C22-N23 92°, 6.36

C=Cc1cc(C[C@]2(N)C[C@H](Cl)CC[C@@H]3NC[C@H]3C2)ccc1CN

- 1: C1-C2-C3-C4 -32°; C4-C5-C6-C7 -103°; C5-C6-C7-N8 -72°; C6-C7-N8-H30 177°; C20-C21-C22-N23 7°, 0.00
- 2: C1-C2-C3-C4 -34°; C4-C5-C6-C7 93°; C5-C6-C7-N8 63°; C6-C7-N8-H30 -64°; C20-C21-C22-N23 -108°, 0.41
- 3: C1-C2-C3-C4 32°; C4-C5-C6-C7 92°; C5-C6-C7-N8 -176°; C6-C7-N8-H30 65°; C20-C21-C22-N23 -107°, 3.24
- 4: C1-C2-C3-C4 31°; C4-C5-C6-C7 -84°; C5-C6-C7-N8 -171°; C6-C7-N8-H30 -60°; C20-C21-C22-N23 1°, 3.53
- 5: C1-C2-C3-C4 -32°; C4-C5-C6-C7 -96°; C5-C6-C7-N8 -62°; C6-C7-N8-H30 64°; C20-C21-C22-N23 -7°, 9.11

C=Cc1cc(C[C@]2(N)C[C@H](Cl)CC[C@@H]3NC[C@@H]3C2)ccc1CN

- 1: C1-C2-C3-C4 18°; C4-C5-C6-C7 -93°; C5-C6-C7-N8 -60°; C6-C7-N8-H30 57°; C20-C21-C22-N23 -112°, 0.00
- 2: C1-C2-C3-C4 -32°; C4-C5-C6-C7 -90°; C5-C6-C7-N8 -57°; C6-C7-N8-H30 -61°; C20-C21-C22-N23 -108°, 7.02
- 3: C1-C2-C3-C4 -27°; C4-C5-C6-C7 -91°; C5-C6-C7-N8 -58°; C6-C7-N8-H30 -61°; C20-C21-C22-N23 -95°, 10.56
- 4: C1-C2-C3-C4 32°; C4-C5-C6-C7 -84°; C5-C6-C7-N8 60°; C6-C7-N8-H30 59°; C20-C21-C22-N23 -8°, 11.02
- 5: C1-C2-C3-C4 -34°; C4-C5-C6-C7 -86°; C5-C6-C7-N8 58°; C6-C7-N8-H30 59°; C20-C21-C22-N23 10°, 11.82

C=C[C@H](COC)C[C@@H](Br)C=C

- 1: C1-C2-C3-C4 -122°; C2-C3-C4-O5 -70°; C3-C4-O5-C6 177°; C2-C3-C7-C8 173°; C3-C7-C8-Br9 58°, 0.00
- 2: C1-C2-C3-C4 -122°; C2-C3-C4-O5 -70°; C3-C4-O5-C6 177°; C2-C3-C7-C8 173°; C3-C7-C8-Br9 58°, 3.07
- 3: C1-C2-C3-C4 10°; C2-C3-C4-O5 -75°; C3-C4-O5-C6 179°; C2-C3-C7-C8 179°; C3-C7-C8-Br9 59°, 3.77
- 4: C1-C2-C3-C4 11°; C2-C3-C4-O5 -75°; C3-C4-O5-C6 179°; C2-C3-C7-C8 179°; C3-C7-C8-Br9 59°, 6.80
- 5: C1-C2-C3-C4 -121°; C2-C3-C4-O5 -70°; C3-C4-O5-C6 -177°; C2-C3-C7-C8 -178°; C3-C7-C8-Br9 161°, 8.81

CO[C@]1(C#N)CO[C@H]1OCCO

- 1: C1-O2-C3-C4 -59°; O7-C8-O9-C10 -88°; C8-O9-C10-C11 76°; O9-C10-C11-O12 -75°; C10-C11-O12-H23 75°; hydrogen bond O12-H···O7 1.93 Å, 0.00
- 2: C1-O2-C3-C4 -58°; O7-C8-O9-C10 -69°; C8-O9-C10-C11 178°; O9-C10-C11-O12 -63°; C10-C11-O12-H23 56°, 5.59
- 3: C1-O2-C3-C4 60°; O7-C8-O9-C10 -69°; C8-O9-C10-C11 -180°; O9-C10-C11-O12 -62°; C10-C11-O12-H23 57°, 7.30
- 4: C1-O2-C3-C4 -57°; O7-C8-O9-C10 -167°; C8-O9-C10-C11 173°; O9-C10-C11-O12 -62°; C10-C11-O12-H23 56°, 10.51
- 5: C1-O2-C3-C4 62°; O7-C8-O9-C10 -159°; C8-O9-C10-C11 -163°; O9-C10-C11-O12 71°; C10-C11-O12-H23 -55°, 12.14

CO[C@]1(C#N)CO[C@@H]1OCCO

- 1: C1-O2-C3-C4 -57°; O7-C8-O9-C10 87°; C8-O9-C10-C11 -80°; O9-C10-C11-O12 75°; C10-C11-O12-H23 -71°; hydrogen bond O12-H···O7 1.92 Å, 0.00
- 2: C1-O2-C3-C4 -57°; O7-C8-O9-C10 -47°; C8-O9-C10-C11 99°; O9-C10-C11-O12 -81°; C10-C11-O12-H23 44°; hydrogen bond O12-H···O7 1.93 Å, 5.09
- 3: C1-O2-C3-C4 -57°; O7-C8-O9-C10 73°; C8-O9-C10-C11 -180°; O9-C10-C11-O12 -61°; C10-C11-O12-H23 58°, 5.90
- 4: C1-O2-C3-C4 -57°; O7-C8-O9-C10 -39°; C8-O9-C10-C11 174°; O9-C10-C11-O12 -62°; C10-C11-O12-H23 53°, 8.20
- 5: C1-O2-C3-C4 60°; O7-C8-O9-C10 -49°; C8-O9-C10-C11 99°; O9-C10-C11-O12 -81°; C10-C11-O12-H23 46°; hydrogen bond O12-H···O7 1.94 Å, 11.01